**Tautomeric equilibria (computed, isolated molecules, 298.15 K, ±0.4 kcal/mol)**

tautomer A    tautomer B    ΔH (A to B) (kcal/mol)  ΔG (A to B) (kcal/mol)  B at equilibrium (%)
OCCCOC(S)=CF  OCCCOC(=S)CF  -15.6                   -15.3                   >99